Vibrations, calculated (isolated molecules, harmonic)

CS(=O)(=O)CC(=O)NCCN, C5H12N2O3S:

Vibrational wavenumbers, cm⁻¹: 34, 56, 90, 98, 137, 178, 188, 245, 259, 277, 294, 345, 361, 424, 454, 495, 515, 572, 650, 701, 741, 809, 834, 898, 911, 916, 954, 985, 993, 1062, 1106, 1109, 1153, 1186, 1206, 1248, 1281, 1322, 1359, 1363, 1373, 1398, 1419, 1449, 1457, 1467, 1478, 1503, 1564, 1676, 1743, 3016, 3063, 3078, 3082, 3094, 3143, 3157, 3172, 3181, 3509, 3599, 3625
Zero-point energy: 5.149 eV
Entropy at 298.15 K (vibrations below 60 cm^-1 counted as 60): 462.4 J/(mol K)
Rotational constants (GHz): 1.621, 0.645, 0.561

CN(C)c1ccc2ccc(N)cc2n1, C11H13N3:

Vibrational wavenumbers, cm⁻¹: 60, 83, 119, 129, 138, 187, 201, 280, 298, 311, 313, 358, 419, 442, 464, 470, 512, 539, 599, 638, 660, 682, 689, 780, 786, 791, 803, 832, 872, 938, 956, 966, 980, 1012, 1087, 1114, 1132, 1147, 1162, 1172, 1202, 1231, 1249, 1278, 1310, 1347, 1387, 1413, 1420, 1444, 1474, 1478, 1490, 1503, 1511, 1520, 1542, 1569, 1608, 1654, 1661, 1680, 2996, 3004, 3093, 3103, 3139, 3167, 3169, 3175, 3184, 3187, 3231, 3566, 3670
Zero-point energy: 6.123 eV
Entropy at 298.15 K (vibrations below 60 cm^-1 counted as 60): 461.4 J/(mol K)
Rotational constants (GHz): 1.700, 0.408, 0.331

OB(O)/C=C/CS, C3H7BO2S:

Vibrational wavenumbers, cm⁻¹: 44, 85, 128, 155, 240, 308, 346, 428, 510, 516, 563, 643, 714, 780, 836, 867, 999, 1012, 1028, 1035, 1081, 1177, 1262, 1283, 1334, 1394, 1429, 1477, 1683, 2706, 3061, 3109, 3119, 3163, 3865, 3899
Zero-point energy: 2.869 eV
Entropy at 298.15 K (vibrations below 60 cm^-1 counted as 60): 384.4 J/(mol K)
Rotational constants (GHz): 5.969, 0.753, 0.719